Calculated conformers of C[Si](C)(C)C[C@@H](O)Cl (isolated molecules, atoms numbered as in the SMILES, hydrogens last, from a machine-learned potential, ±0.1 kcal/mol)

| conformer | shape | ΔE (kcal/mol) |
| --- | --- | --- |
| 1 | C1-Si2-C5-C6 -80°; Si2-C5-C6-O7 57°; C5-C6-O7-H21 177° | 0.00 |
| 2 | C1-Si2-C5-C6 -154°; Si2-C5-C6-O7 179°; C5-C6-O7-H21 -178° | 0.54 |
| 3 | C1-Si2-C5-C6 -153°; Si2-C5-C6-O7 174°; C5-C6-O7-H21 50° | 0.66 |
| 4 | C1-Si2-C5-C6 -76°; Si2-C5-C6-O7 -60°; C5-C6-O7-H21 -176° | 1.14 |